# Tautomeric equilibria, calculated (isolated molecules, 298.15 K, ±1.7 kJ/mol)

tautomer A            tautomer B            ΔH (A to B) (kJ/mol)  ΔG (A to B) (kJ/mol)  B at equilibrium (%)
NC1CCCC1=CO           NC1CCCC1C=O           -13                   -17                   >99
NC1CCCC1=[N+]([O-])O  NC1CCCC1[N+](=O)[O-]  -40                   -41                   >99
NCC1CCCC1=CO          NCC1CCCC1C=O          -11                   -16                   >99
OC(O)=C1CCCC1F        O=C(O)C1CCCC1F        -91                   -91                   >99
OC=C1CCCC1Br          O=CC1CCCC1Br          -21                   -23                   >99
OC=C1CCCC1CO          O=CC1CCCC1CO          -32                   -32                   >99
OC=C1CCCC1Cl          O=CC1CCCC1Cl          -25                   -27                   >99
[O-][N+](O)=C1CCCC1S  O=[N+]([O-])C1CCCC1S  -33                   -34                   >99